## Conformers (computed, isolated molecules, atoms numbered as in the SMILES, hydrogens last, from a machine-learned potential, ±0.4 kJ/mol)

### CC(=O)Oc1cccc2ccc(C#N)cc12

conformer: shape, ΔE (kJ/mol)
- 1: C1-C2-O4-C5 179°; C2-O4-C5-C6 85°, 0.0
- 2: C1-C2-O4-C5 179°; C2-O4-C5-C6 58°, 0.0
- 3: C1-C2-O4-C5 -1°; C2-O4-C5-C6 92°, 16.4

### CC(=O)Oc1cccc2ccc(C)cc12

- 1: C1-C2-O4-C5 -180°; C2-O4-C5-C6 98°, 0.0
- 2: C1-C2-O4-C5 177°; C2-O4-C5-C6 95°, 0.0
- 3: C1-C2-O4-C5 -5°; C2-O4-C5-C6 97°, 11.3

### CC(=O)Oc1cccc2ccc(C3CC3)cc12

- 1: C1-C2-O4-C5 177°; C2-O4-C5-C6 99°; C11-C12-C13-C14 -143°, 0.0
- 2: C1-C2-O4-C5 -178°; C2-O4-C5-C6 -102°; C11-C12-C13-C14 76°, 1.8
- 3: C1-C2-O4-C5 178°; C2-O4-C5-C6 65°; C11-C12-C13-C14 158°, 3.2
- 4: C1-C2-O4-C5 178°; C2-O4-C5-C6 64°; C11-C12-C13-C14 143°, 3.4
- 5: C1-C2-O4-C5 3°; C2-O4-C5-C6 -95°; C11-C12-C13-C14 34°, 10.2

### CC(=O)Oc1cccc2ccc(C=O)cc12

- 1: C1-C2-O4-C5 180°; C2-O4-C5-C6 84°; C11-C12-C13-O14 0°, 0.0
- 2: C1-C2-O4-C5 179°; C2-O4-C5-C6 61°; C11-C12-C13-O14 0°, 0.1
- 3: C1-C2-O4-C5 176°; C2-O4-C5-C6 98°; C11-C12-C13-O14 180°, 2.7
- 4: C1-C2-O4-C5 -177°; C2-O4-C5-C6 -55°; C11-C12-C13-O14 179°, 3.7
- 5: C1-C2-O4-C5 -4°; C2-O4-C5-C6 95°; C11-C12-C13-O14 0°, 13.7